Geometry (computed, isolated molecules, Å, at the energy minimum)

46
C14H23N3O6
C -1.196 0.736 -2.171
H 2.817 2.210 1.207
H 0.348 6.447 -0.664
H 0.657 -3.092 -1.887
C 1.779 1.947 1.371
H 1.597 0.902 1.128
H -0.624 -1.465 1.635
H 0.241 -3.588 2.638
C 0.251 -4.152 0.574
O -0.315 4.571 -1.010
H 1.938 -4.161 -2.354
H -1.711 -3.293 0.768
H -0.322 1.354 -2.392
N 1.147 -1.535 0.608
O 2.125 -5.369 -0.236
C -0.303 -1.675 0.613
C 0.983 -3.727 1.848
N -0.923 -0.648 -0.204
C -0.130 5.649 -0.105
O -0.043 -1.332 -2.191
O -2.107 1.431 -1.335
C -2.504 3.616 -0.278
H -1.090 5.999 0.283
O 1.033 2.801 0.481
C -0.677 -0.526 -1.512
H -1.328 0.154 0.256
H 2.768 -2.650 1.264
C -0.791 -3.084 0.219
C 1.761 -2.421 1.610
O -0.845 1.897 1.310
N 1.223 -3.908 -1.695
C 1.287 -4.519 -0.490
H -1.965 3.241 -2.385
H -2.917 3.071 0.557
C -0.285 2.657 0.552
C -1.000 3.513 -0.445
H -1.049 -3.113 -0.838
C -1.950 2.807 -1.391
H -0.261 -5.097 0.766
H -1.669 0.457 -3.113
H -2.955 4.564 -0.527
H 1.490 2.144 2.400
H 1.856 -1.875 2.551
H 1.663 -4.514 2.167
H 1.487 -1.781 -0.313
H 0.512 5.355 0.726

Structure: COC(=O)[C@]1(OC)C[C@@H]1OCC(=O)N[C@H]1C[C@@H](C(N)=O)CCN1

46
C14H23N3O6
H 0.460 -3.243 3.187
C -1.370 -2.877 0.273
H -0.727 5.330 -0.376
C 0.266 -2.747 2.248
C -1.689 -5.171 2.294
C 0.157 1.567 -0.424
H 1.728 -4.020 1.173
C -0.132 4.433 -0.208
H 2.617 -1.435 1.505
H -0.573 1.594 1.459
C 0.206 3.787 -1.554
O -1.451 -1.674 0.162
H 0.792 4.721 0.299
N 2.223 4.616 -2.679
C -0.888 3.446 0.663
O -0.605 -4.926 1.411
H 2.738 3.868 -2.258
H -0.027 -1.708 2.288
C -0.400 -3.581 1.171
H -3.587 -3.936 -1.778
H -0.737 3.573 -2.066
H -0.790 1.334 -0.936
O 1.378 -2.272 0.065
N -0.088 2.238 0.846
C 2.080 0.071 0.117
H -2.633 -4.845 1.855
H -1.086 3.878 1.644
H 1.161 1.973 -2.272
C 1.043 -3.189 1.046
N 0.785 0.284 -0.197
O 2.966 0.907 0.180
O 0.298 5.772 -2.877
C 0.902 4.812 -2.433
H 3.336 -1.630 -0.101
O -2.131 -3.733 -0.402
C -3.054 -3.117 -1.312
H -3.736 -2.466 -0.772
H -2.513 -2.536 -2.054
C 0.967 2.486 -1.328
H 1.917 2.667 -0.828
H -1.719 -6.243 2.456
H 2.713 5.327 -3.190
C 2.420 -1.380 0.433
H 0.179 -0.524 -0.165
H -1.536 -4.660 3.248
H -1.859 3.229 0.190

Structure: COC(=O)[C@]1(OC)C[C@@H]1OCC(=O)N[C@@H]1C[C@H](C(N)=O)CCN1

24
C8H14O2
H 1.350 -1.032 1.698
C 1.696 2.679 0.351
H 1.223 2.880 -0.610
H 2.108 -1.774 0.291
H -0.014 -0.178 -1.827
H 1.478 3.476 1.054
C -0.139 0.229 -0.821
C -0.081 -1.866 0.300
H -0.553 1.232 -0.925
C 1.257 -1.183 0.624
C 1.217 0.193 -0.072
H 2.039 0.331 -0.775
O 0.873 1.240 2.056
C -2.289 -1.134 -0.732
C -1.028 -0.709 -0.011
H -0.435 -2.501 1.111
H 2.771 2.632 0.175
H -3.435 0.360 -0.247
H -2.832 -1.876 -0.137
H 0.016 -2.492 -0.592
H -2.026 -1.601 -1.682
O -3.134 -0.042 -1.065
H -1.298 -0.216 0.930
C 1.237 1.354 0.905

Structure: CC(=O)[C@H]1CC[C@H](CO)C1

39
C17H17NO2S2
C 0.728 -1.438 1.193
H 2.464 -1.402 -0.057
C -3.908 1.217 -2.357
C 2.031 -2.340 3.217
H 2.555 0.363 2.436
H -4.012 -0.497 -1.040
H 2.220 -3.243 3.794
C 0.301 3.007 -3.452
C 0.958 2.042 -2.658
C -1.361 -1.477 2.440
H 0.892 3.741 -3.979
C -1.197 1.088 -2.063
H -1.585 3.753 -4.159
C 0.215 1.116 -1.982
H 1.635 -1.590 3.902
C 1.980 -0.723 0.649
C 2.989 -0.331 1.717
H -0.634 0.262 1.371
C 1.036 -2.634 2.101
H -1.864 -1.111 3.331
H -2.102 -1.615 1.653
C 1.542 0.497 -0.127
H 0.260 -0.108 2.839
H 3.844 0.166 1.263
H -1.534 -0.623 -0.781
H 2.034 2.039 -2.570
O 0.810 0.118 -1.216
C -1.842 2.061 -2.867
C -2.000 0.140 -1.389
S 3.624 -1.782 2.577
C -0.240 -0.554 1.978
H 0.185 -1.832 0.330
C -3.358 0.207 -1.535
O 1.769 1.636 0.165
H -4.983 1.279 -2.481
N -3.198 2.112 -3.003
H 1.400 -3.475 1.511
S -0.587 -3.093 2.804
C -1.066 3.022 -3.557

Structure: O=C(Oc1cccc2ncccc12)[C@H]1CSC[C@H]2SCC[C@H]21